Calculated bond dissociation enthalpies of Fc1ncon1 (gas phase, 298.15 K, from a machine-learned potential, ±1.8 kJ/mol)

bond: radicals formed | bond dissociation enthalpy (kJ/mol)
C-H: Fc1n[c]on1 + [H] (hydrogen atom) | 501
C-F: [F] (fluorine atom) + [c]1ncon1 | 545